## Reaction enthalpies from bond strengths, computed (gas phase, 298.15 K, bond dissociation enthalpies in kJ/mol, from a machine-learned potential, ±2 kJ/mol)

C#Cc1cc2ccc(C#N)cc2o1 + Cl -> C#Cc1cc2ccc(C#N)c(Cl)c2o1 + [H][H]: ΔH 77.8 kJ/mol
  broken: C-H in C#Cc1cc2ccc(C#N)cc2o1 490.0, Cl-H in Cl 431.1
  formed: C-Cl in C#Cc1cc2ccc(C#N)c(Cl)c2o1 407.9, H-H in [H][H] 435.4

NC1CC(C(=O)O)OC1=O + Br -> O=C(O)Br + NC1CCOC1=O: ΔH 35.9 kJ/mol
  broken: C-C in NC1CC(C(=O)O)OC1=O 366.6, Br-H in Br 364.7
  formed: C-Br in O=C(O)Br 287.7, C-H in NC1CCOC1=O 407.7